**Acidities, computed (isolated molecules, 298.15 K, from a machine-learned potential, ±3 kJ/mol)**

**COc1cccc(S(=O)(=O)NCOC(C)=O)c1**

ion formed,atom,deprotonation enthalpy (kJ/mol)
COc1cccc(S(=O)(=O)[N-]COC(C)=O)c1,N,1400.5
[CH2-]C(=O)OCNS(=O)(=O)c1cccc(OC)c1,C,1487.9

**COc1cccc(S(=O)(=O)NCSC)c1**

ion formed,atom,deprotonation enthalpy (kJ/mol)
COc1cccc(S(=O)(=O)[N-]CSC)c1,N,1412.3

**CS(=O)(=O)CNS(=O)(=O)c1cccc(Br)c1**

ion formed,atom,deprotonation enthalpy (kJ/mol)
CS(=O)(=O)C[N-]S(=O)(=O)c1cccc(Br)c1,N,1354.5
CS(=O)(=O)[CH-]NS(=O)(=O)c1cccc(Br)c1,C,1462.5
[CH2-]S(=O)(=O)CNS(=O)(=O)c1cccc(Br)c1,C,1467.3

**CS(=O)(=O)CNS(=O)(=O)c1cccc(C#N)c1**

ion formed,atom,deprotonation enthalpy (kJ/mol)
CS(=O)(=O)C[N-]S(=O)(=O)c1cccc(C#N)c1,N,1338.6
CS(=O)(=O)[CH-]NS(=O)(=O)c1cccc(C#N)c1,C,1445.6
[CH2-]S(=O)(=O)CNS(=O)(=O)c1cccc(C#N)c1,C,1452.3

**CS(=O)(=O)CNS(=O)(=O)c1cccc(C(=O)O)c1**

ion formed,atom,deprotonation enthalpy (kJ/mol)
CS(=O)(=O)CNS(=O)(=O)c1cccc(C(=O)[O-])c1,O,1354.2
CS(=O)(=O)C[N-]S(=O)(=O)c1cccc(C(=O)O)c1,N,1355.0
CS(=O)(=O)[CH-]NS(=O)(=O)c1cccc(C(=O)O)c1,C,1460.1
[CH2-]S(=O)(=O)CNS(=O)(=O)c1cccc(C(=O)O)c1,C,1468.8

**CS(=O)(=O)CNS(=O)(=O)c1cccc(C2CC2)c1**

ion formed,atom,deprotonation enthalpy (kJ/mol)
CS(=O)(=O)C[N-]S(=O)(=O)c1cccc(C2CC2)c1,N,1372.9
[CH2-]S(=O)(=O)CNS(=O)(=O)c1cccc(C2CC2)c1,C,1471.5
CS(=O)(=O)[CH-]NS(=O)(=O)c1cccc(C2CC2)c1,C,1477.4